Calculated proton affinities (isolated molecules, 298.15 K, ±2 kJ/mol)

CS(=O)(=O)c1ccc2ccc(O)nc2c1

ion formed: atom, proton affinity (kJ/mol)
CS(=O)(=O)c1ccc2ccc(O)[nH+]c2c1: N, 907.5
CS(=O)(=[OH+])c1ccc2ccc(O)nc2c1: O, 835.6
CS(=O)(=O)c1ccc2ccc([OH2+])nc2c1: O, 723.2

N#CCCOC(=O)OCCl

N#CCCOC(=[OH+])OCCl: O, 800.0
[NH+]#CCCOC(=O)OCCl: N, 783.8
N#CCCOC(=O)[OH+]CCl: O, 716.6
N#CCC[OH+]C(=O)OCCl: O, 707.5